# Calculated conformers (isolated molecules, atoms numbered as in the SMILES, hydrogens last, machine-learned potential, ±0.1 kcal/mol)

## N#C[C@@H](CCCl)C(=O)O

conformer	shape	energy above the lowest (kcal/mol)
1	C2-C3-C4-C5 -60°; C3-C4-C5-Cl6 -62°; C2-C3-C7-O8 -127°; C3-C7-O9-H15 180°	0.00
2	C2-C3-C4-C5 -173°; C3-C4-C5-Cl6 60°; C2-C3-C7-O8 -113°; C3-C7-O9-H15 -179°	0.06
3	C2-C3-C4-C5 -59°; C3-C4-C5-Cl6 -64°; C2-C3-C7-O8 -20°; C3-C7-O9-H15 178°	0.77
4	C2-C3-C4-C5 60°; C3-C4-C5-Cl6 -180°; C2-C3-C7-O8 -20°; C3-C7-O9-H15 178°	1.98

## CO[C@@H](OC[C@H](c1c[nH]nn1)n1nnnc1F)P(C)C

conformer	shape	energy above the lowest (kcal/mol)
1	C1-O2-C3-O4 129°; O2-C3-O4-C5 -65°; C3-O4-C5-C6 122°; O4-C5-C6-C7 59°; C5-C6-C7-C8 -23°	0.00
2	C1-O2-C3-O4 113°; O2-C3-O4-C5 -64°; C3-O4-C5-C6 93°; O4-C5-C6-C7 -174°; C5-C6-C7-C8 -99°	0.12
3	C1-O2-C3-O4 -69°; O2-C3-O4-C5 -62°; C3-O4-C5-C6 169°; O4-C5-C6-C7 64°; C5-C6-C7-C8 -80°	0.15
4	C1-O2-C3-O4 66°; O2-C3-O4-C5 -162°; C3-O4-C5-C6 168°; O4-C5-C6-C7 60°; C5-C6-C7-C8 -63°	0.40
5	C1-O2-C3-O4 77°; O2-C3-O4-C5 63°; C3-O4-C5-C6 -85°; O4-C5-C6-C7 -51°; C5-C6-C7-C8 -24°	1.68

## C[C@@H]1CS[C@@](OC(F)(F)F)(C(=O)O)C[C@H]1C(=O)OCN

conformer	shape	energy above the lowest (kcal/mol)
1	S4-C5-O6-C7 -179°; C5-O6-C7-F8 -35°; S4-C5-C11-O12 -77°; C5-C11-O13-H27 -177°; C14-C15-C16-O17 66°; C1 on C2 equatorial; O6 on C5 axial; C11 on C5 equatorial; C16 on C15 equatorial	0.00
2	S4-C5-O6-C7 -170°; C5-O6-C7-F8 -39°; S4-C5-C11-O12 99°; C5-C11-O13-H27 -1°; C14-C15-C16-O17 135°; C1 on C2 axial; O6 on C5 equatorial; C11 on C5 axial; C16 on C15 axial; hydrogen bond O13-H···O6 2.15 Å	1.94
3	S4-C5-O6-C7 54°; C5-O6-C7-F8 34°; S4-C5-C11-O12 17°; C5-C11-O13-H27 -179°; C14-C15-C16-O17 72°; C1 on C2 equatorial; O6 on C5 axial; C11 on C5 equatorial; C16 on C15 equatorial	2.82
4	S4-C5-O6-C7 -177°; C5-O6-C7-F8 88°; S4-C5-C11-O12 97°; C5-C11-O13-H27 176°; C14-C15-C16-O17 106°	3.16
5	S4-C5-O6-C7 -92°; C5-O6-C7-F8 170°; S4-C5-C11-O12 -152°; C5-C11-O13-H27 178°; C14-C15-C16-O17 148°; C1 on C2 axial; O6 on C5 equatorial; C11 on C5 axial; C16 on C15 axial	5.30

## C[C@@H]1CS[C@](OC(F)(F)F)(C(=O)O)C[C@H]1C(=O)OCN

conformer	shape	energy above the lowest (kcal/mol)
1	S4-C5-O6-C7 172°; C5-O6-C7-F8 157°; S4-C5-C11-O12 -92°; C5-C11-O13-H27 -176°; C14-C15-C16-O17 -108°; C1 on C2 equatorial; O6 on C5 equatorial; C11 on C5 axial; C16 on C15 equatorial	0.00
2	S4-C5-O6-C7 -53°; C5-O6-C7-F8 -28°; S4-C5-C11-O12 -27°; C5-C11-O13-H27 177°; C14-C15-C16-O17 100°	0.56
3	S4-C5-O6-C7 -55°; C5-O6-C7-F8 -152°; S4-C5-C11-O12 -20°; C5-C11-O13-H27 178°; C14-C15-C16-O17 -49°; C1 on C2 axial; O6 on C5 axial; C11 on C5 equatorial; C16 on C15 axial	0.73
4	S4-C5-O6-C7 -53°; C5-O6-C7-F8 -147°; S4-C5-C11-O12 -30°; C5-C11-O13-H27 177°; C14-C15-C16-O17 -144°	1.39
5	S4-C5-O6-C7 -59°; C5-O6-C7-F8 -159°; S4-C5-C11-O12 172°; C5-C11-O13-H27 -178°; C14-C15-C16-O17 66°; C1 on C2 equatorial; O6 on C5 equatorial; C11 on C5 axial; C16 on C15 equatorial	1.51

## FC(F)(F)O/C=C\P

conformer	shape	energy above the lowest (kcal/mol)
1	F1-C2-O5-C6 -60°; C2-O5-C6-C7 177°; C6-C7-P8-H11 135°	0.00
2	F1-C2-O5-C6 -64°; C2-O5-C6-C7 -6°; C6-C7-P8-H11 149°	5.44
3	F1-C2-O5-C6 -179°; C2-O5-C6-C7 -1°; C6-C7-P8-H11 49°	8.09

## CC/C(=N/O)OB(OP(C)C)C(=O)c1sc(F)nc1Cl

conformer	shape	energy above the lowest (kcal/mol)
1	C1-C2-C3-N4 120°; C3-N4-O5-H26 180°; C2-C3-O6-B7 -123°; C3-O6-B7-O8 -176°; O6-B7-O8-P9 -170°	0.00
2	C1-C2-C3-N4 2°; C3-N4-O5-H26 170°; C2-C3-O6-B7 125°; C3-O6-B7-O8 162°; O6-B7-O8-P9 171°	1.52
3	C1-C2-C3-N4 118°; C3-N4-O5-H26 -180°; C2-C3-O6-B7 -121°; C3-O6-B7-O8 20°; O6-B7-O8-P9 174°	3.82
4	C1-C2-C3-N4 117°; C3-N4-O5-H26 -178°; C2-C3-O6-B7 -106°; C3-O6-B7-O8 -2°; O6-B7-O8-P9 180°	3.87